**Geometry, computed (gas phase, Å, at the energy minimum)**

NS(=O)(=O)[C@H]1C[C@H]1CC(O)(O)CCc1ccccc1, C13H19NO4S:

38
C13H19NO4S
C -1.152 2.773 3.259
C 0.244 -1.847 -3.666
O 1.932 0.640 -3.350
H -0.872 -2.045 -1.800
C -0.345 -1.362 2.341
H 1.547 -2.502 -1.102
C 1.177 -1.488 -1.264
C -0.632 0.076 2.687
C 0.891 -0.909 0.117
O 0.153 1.433 -4.864
H -0.097 -2.709 0.693
H 0.579 -1.674 2.824
O 2.035 -1.055 0.929
N -0.085 1.935 -2.477
C -2.157 1.959 2.743
C 0.367 0.900 3.208
H 0.896 2.863 3.896
S 0.546 0.919 -3.591
C -0.365 -0.535 -3.258
H 1.273 -1.802 -3.996
H -0.389 -2.547 -4.187
H 1.982 -0.907 -1.714
H -2.685 -0.003 2.060
H -1.416 -0.374 -3.443
H 0.281 1.737 -1.551
H 0.381 0.831 0.803
H 1.352 0.487 3.379
C -1.898 0.624 2.461
H 2.768 -0.644 0.461
C 0.110 2.240 3.492
H -3.142 2.366 2.562
C -0.243 -1.637 0.837
H -1.353 3.811 3.479
H 0.033 2.894 -2.775
C 0.006 -1.565 -2.213
O 0.605 0.466 -0.062
H -1.147 -1.988 2.737
H -1.177 -1.362 0.346

Rotational constants (GHz): 0.607, 0.199, 0.174

C=C[C@H](NC(C)=O)O/C=C/[S@](C)=O, C8H13NO3S:

26
C8H13NO3S
H 0.415 -0.063 3.136
O -1.293 0.131 -1.471
H 0.336 -1.142 -1.236
H -1.132 2.136 -1.707
C -0.958 -3.220 -2.135
N -0.749 -1.036 0.493
H 0.111 -3.271 -2.291
C -0.711 -1.058 -0.947
C -0.577 1.276 -1.357
H -1.652 -1.022 0.933
H 2.255 2.372 1.189
H -2.585 -2.133 -1.354
H 1.302 0.625 -0.521
C 0.106 -1.038 2.763
C 0.364 -1.081 1.279
H 0.618 3.102 1.330
H 0.723 -1.792 3.243
C 0.663 1.418 -0.887
S 1.359 3.043 -0.921
C 1.596 3.174 0.858
O 0.275 3.989 -1.277
O 1.492 -1.128 0.820
H 2.050 4.143 1.053
C -1.513 -2.190 -1.502
H -0.938 -1.200 3.021
H -1.557 -4.035 -2.511

Rotational constants (GHz): 0.980, 0.425, 0.331

C=C[C@H](NC(C)=O)O/C=C\[S@](C)=O, C8H13NO3S:

26
C8H13NO3S
H 2.841 0.968 -3.159
C -1.548 1.451 2.129
H 3.985 0.469 -1.882
H 0.923 -2.471 0.403
S 1.844 0.861 -0.996
H -0.320 -3.660 -0.087
N -0.762 -0.617 1.158
O -0.869 1.344 -0.142
C -0.810 0.687 -1.325
H 0.440 -0.028 -2.870
H -1.752 0.352 -1.748
C -1.497 0.587 0.909
H -1.976 0.962 2.996
O -2.157 -1.908 -0.092
C 2.982 0.341 -2.280
H -0.679 3.193 1.335
C -1.111 2.704 2.195
H -0.076 -3.267 1.623
C -1.100 -1.776 0.497
H 2.798 -0.707 -2.509
H 0.227 -0.481 1.333
H -1.178 3.260 3.118
C -0.071 -2.867 0.610
C 0.369 0.454 -1.906
H -2.496 0.287 0.588
O 1.992 -0.139 0.103

Rotational constants (GHz): 0.853, 0.578, 0.437